**Computed bond strengths (isolated molecules, 298.15 K, ±0.4 kcal/mol)**

**CC(F)CC(=O)O**

bond: radicals formed; bond dissociation enthalpy (kcal/mol)
C-C: C[CH]F + [CH2]C(=O)O; 87.1
C-C: [CH3] (methyl radical) + O=C(O)C[CH]F; 93.4
C-C: [CH2]C(C)F + O=[C]O; 93.5
C-H: CC(F)[CH]C(=O)O + [H] (hydrogen atom); 96.0
C-H: C[C](F)CC(=O)O + [H] (hydrogen atom); 99.4
C-H: [CH2]C(F)CC(=O)O + [H] (hydrogen atom); 103.3
C-O: CC(F)C[C]=O + [OH] (hydroxyl radical); 109.8
O-H: CC(F)CC([O])=O + [H] (hydrogen atom); 110.5
C-F: C[CH]CC(=O)O + [F] (fluorine atom); 114.4

**CP(C)CBr**

C-Br: [CH2]P(C)C + [Br] (bromine atom); 66.7
C-P: C[P]C + [CH2]Br; 74.0
C-P: [CH3] (methyl radical) + C[P]CBr; 75.4
C-H: CP(C)[CH]Br + [H] (hydrogen atom); 96.2
C-H: [CH2]P(C)CBr + [H] (hydrogen atom); 98.5

**CSC(C)=NO**

N-O: CSC(C)=[N] + [OH] (hydroxyl radical); 60.1
C-S: [CH3] (methyl radical) + CC([S])=NO; 69.0
C-S: C[S] + C[C]=NO; 81.0
O-H: CSC(C)=N[O] + [H] (hydrogen atom); 86.6
C-H: [CH2]C(=NO)SC + [H] (hydrogen atom); 92.6
C-H: [CH2]SC(C)=NO + [H] (hydrogen atom); 95.5
C-C: CS[C]=NO + [CH3] (methyl radical); 96.3

**C=CCCCCSC**

C-S: [CH2]CCCC=C + C[S]; 72.9
C-S: C=CCCCC[S] + [CH3] (methyl radical); 73.2
C-C: [CH2]C=C (allyl radical) + [CH2]CCSC; 74.7
C-C: [CH2]CCC=C + [CH2]SC; 81.7
C-H: C=C[CH]CCCSC + [H] (hydrogen atom); 85.5
C-C: [CH2]CC=C + [CH2]CSC; 88.5
C-H: C=CCCC[CH]SC + [H] (hydrogen atom); 93.0
C-H: [CH2]SCCCCC=C + [H] (hydrogen atom); 93.5
C-H: C=CCC[CH]CSC + [H] (hydrogen atom); 96.9
C-H: C=CC[CH]CCSC + [H] (hydrogen atom); 99.1
C-C: [CH]=C (vinyl radical) + [CH2]CCCSC; 100.4
C-H: C=[C]CCCCSC + [H] (hydrogen atom); 107.6
C-H: [CH]=CCCCCSC + [H] (hydrogen atom); 111.4

**c1ccc2c(c1)NCS2**

N-H: c1ccc2c(c1)[N]CS2 + [H] (hydrogen atom); 77.2
C-H: [CH]1Nc2ccccc2S1 + [H] (hydrogen atom); 84.8
C-H: [c]1ccc2c(c1)NCS2 + [H] (hydrogen atom); 113.0
C-H: [c]1cccc2c1NCS2 + [H] (hydrogen atom); 113.3
C-H: [c]1cccc2c1SCN2 + [H] (hydrogen atom); 113.4
C-H: [c]1ccc2c(c1)SCN2 + [H] (hydrogen atom); 113.4

**COC(C)(C=O)OC**

C-C: CO[C](C=O)OC + [CH3] (methyl radical); 72.6
C-O: C[O] (methoxy radical) + CO[C](C)C=O; 72.6
C-C: CO[C](C)OC + [CH]=O (formyl radical); 77.3
C-O: [CH3] (methyl radical) + COC(C)([O])C=O; 78.0
C-H: COC(C)([C]=O)OC + [H] (hydrogen atom); 89.5
C-H: [CH2]OC(C)(C=O)OC + [H] (hydrogen atom); 96.6
C-H: [CH2]C(C=O)(OC)OC + [H] (hydrogen atom); 102.2